Distorted molecules: computed positions (Å), relaxed positions (Å), forces (kJ/mol/Å, ±0.9) and work on the way back, half of force times distance (kJ/mol); atoms in the order of the SMILES, hydrogens last

C=C[C@@H](CCO)OC(=O)C[C@@H]1CO1

atom,x (Å),y (Å),z (Å),x0 (Å),y0 (Å),z0 (Å),Fx (kJ/mol/Å),Fy (kJ/mol/Å),Fz (kJ/mol/Å),work (kJ/mol)
C1,0.154,-1.633,2.488,0.154,-1.633,2.488,1.4,-3.9,-1.7,0.0
C2,-0.054,-0.320,2.506,-0.054,-0.320,2.506,-0.2,2.8,0.6,0.0
C3,0.009,0.586,1.318,0.009,0.586,1.318,0.9,-0.1,-0.8,0.0
C4,0.871,1.812,1.571,0.871,1.812,1.571,-0.4,0.6,-0.6,0.0
C5,0.886,2.794,0.408,0.886,2.794,0.408,-0.1,-0.2,-1.3,0.0
O6,-0.402,3.285,0.098,-0.402,3.285,0.098,-0.9,-1.2,-0.9,0.0
O7,0.556,-0.164,0.210,0.556,-0.164,0.210,-0.6,0.0,-1.6,0.0
C8,-0.010,-0.012,-0.985,-0.010,-0.012,-0.985,-0.9,3.2,3.4,0.0
O9,-0.906,0.765,-1.233,-0.906,0.765,-1.233,2.6,-2.5,0.1,0.0
C10,0.594,-0.944,-2.002,0.594,-0.944,-2.002,11.8,-6.8,6.0,0.0
C11,-0.304,-2.132,-2.254,-0.304,-2.132,-2.254,-114.3,46.8,34.2,0.0
C12,-1.800,-1.978,-2.214,-1.761,-2.054,-2.231,277.2,-550.0,-138.9,27.5
O13,-1.032,-2.622,-1.129,-1.032,-2.622,-1.129,-31.1,67.1,-39.3,0.0
H14,0.391,-2.155,1.573,0.391,-2.155,1.573,-0.7,0.9,1.3,0.0
H15,0.079,-2.212,3.397,0.079,-2.212,3.397,-0.2,-0.1,0.2,0.0
H16,-0.306,0.179,3.435,-0.306,0.179,3.435,-0.3,0.2,-0.2,0.0
H17,-0.998,0.903,1.044,-0.998,0.903,1.044,-0.9,0.5,0.1,0.0
H18,0.477,2.320,2.452,0.477,2.320,2.452,-0.4,-0.4,0.6,0.0
H19,1.890,1.489,1.797,1.890,1.489,1.797,0.4,-0.4,0.2,0.0
H20,1.494,3.656,0.676,1.494,3.656,0.676,0.5,0.2,0.3,0.0
H21,1.348,2.332,-0.471,1.348,2.332,-0.471,-0.3,0.5,0.7,0.0
H22,-0.851,2.601,-0.411,-0.851,2.601,-0.411,1.1,1.2,0.8,0.0
H23,1.559,-1.291,-1.641,1.559,-1.291,-1.641,3.0,1.8,0.7,0.0
H24,0.734,-0.395,-2.932,0.734,-0.395,-2.932,-0.4,-0.3,-0.6,0.0
H25,0.149,-2.910,-2.858,0.149,-2.910,-2.858,-18.0,2.8,-13.0,0.0
H26,-2.332,-2.769,-2.809,-2.332,-2.769,-2.809,25.2,114.7,62.8,0.0
H27,-2.237,-1.107,-2.019,-2.237,-1.107,-2.019,-154.4,322.7,86.7,0.0

Sum of the work: 27.5 kJ/mol. Energy above the relaxed shape: 26.1 kJ/mol

NC(=O)[C@@H]1C[C@@H]1/C=C\Cc1ccccc1

atom,x (Å),y (Å),z (Å),x0 (Å),y0 (Å),z0 (Å),Fx (kJ/mol/Å),Fy (kJ/mol/Å),Fz (kJ/mol/Å),work (kJ/mol)
N1,2.046,-0.018,1.231,2.075,-0.036,1.167,673.1,-507.4,-134.6,18.6
C2,1.471,-1.225,1.314,1.489,-1.261,1.285,120.4,-301.9,-0.7,6.5
O3,2.112,-2.296,1.056,2.070,-2.296,1.012,-191.2,276.8,51.0,2.9
C4,0.067,-1.172,1.813,0.080,-1.222,1.775,45.6,-459.7,-206.6,15.7
C5,-0.636,-2.563,2.065,-0.624,-2.522,2.001,178.5,323.3,-360.8,19.2
C6,-0.994,-1.724,0.839,-0.991,-1.714,0.798,37.8,44.1,-24.8,0.8
C7,-0.603,-2.101,-0.563,-0.595,-2.138,-0.562,117.1,-276.5,42.8,5.6
C8,-0.910,-1.447,-1.681,-0.869,-1.435,-1.665,44.7,59.9,26.1,1.5
C9,-1.583,-0.114,-1.681,-1.583,-0.104,-1.668,124.2,112.2,-1.9,0.5
C10,-0.704,1.085,-1.163,-0.703,1.018,-1.164,12.8,-433.9,-435.8,14.8
C11,0.467,1.382,-1.879,0.446,1.386,-1.866,24.4,120.2,105.1,0.7
C12,1.297,2.387,-1.358,1.270,2.403,-1.403,-151.4,-186.7,-171.5,4.4
C13,0.916,3.060,-0.223,0.960,3.073,-0.221,364.0,172.2,-105.3,9.0
C14,-0.197,2.729,0.392,-0.182,2.716,0.487,-255.2,-0.8,356.1,15.0
C15,-1.000,1.673,-0.042,-1.006,1.696,0.014,-120.0,219.0,337.9,12.3
H16,2.937,-0.005,0.618,2.946,-0.018,0.665,-189.6,-25.4,164.1,3.2
H17,1.587,0.741,1.122,1.490,0.779,1.086,-421.7,591.3,-60.2,32.8
H18,-0.173,-0.403,2.408,-0.190,-0.369,2.379,-91.8,256.6,182.7,2.5
H19,-0.037,-3.389,1.853,-0.021,-3.402,1.827,80.1,-116.3,-2.6,1.4
H20,-1.330,-2.557,2.779,-1.328,-2.577,2.817,-231.6,-27.7,272.7,5.2
H21,-1.885,-1.100,0.854,-1.913,-1.151,0.860,-8.5,-36.9,24.4,1.1
H22,-0.012,-3.107,-0.691,-0.021,-3.052,-0.646,-107.6,199.2,40.9,6.9
H23,-0.534,-1.799,-2.631,-0.527,-1.817,-2.618,-5.4,-21.8,2.6,0.2
H24,-1.909,0.112,-2.672,-1.914,0.127,-2.680,-16.3,24.8,-76.3,0.5
H25,-2.457,-0.139,-1.099,-2.481,-0.152,-1.049,-118.0,-4.8,91.8,3.7
H26,0.720,0.887,-2.799,0.699,0.866,-2.781,-2.0,-18.9,-11.3,0.1
H27,2.114,2.616,-1.969,2.154,2.676,-1.962,134.2,61.4,-25.0,4.4
H28,1.632,3.833,0.096,1.599,3.866,0.140,-77.0,-20.8,26.9,1.5
H29,-0.450,3.220,1.356,-0.437,3.234,1.401,6.6,-25.9,-79.0,-1.9
H30,-1.876,1.403,0.553,-1.895,1.426,0.570,23.8,4.5,-28.8,-0.4

Sum of the work: 189.0 kJ/mol. Energy above the relaxed shape: 184.2 kJ/mol